# Bracelet cut from diamond, C103H122, heated, 1.5 ps at each temperature, calculated

temperature (K),bonds left from before heating,pieces,outcome
300,100%,1,holds its shape
700,100%,1,holds its shape
1100,100%,1,holds its shape
1600,100%,1,holds its shape
2200,100%,1,holds its shape

# Dog cut from magnesium oxide, Mg31O31, heated, 1.5 ps at each temperature

| temperature (K) | bonds left from before heating | pieces | outcome |
| --- | --- | --- | --- |
| 300 | 99% | 1 | holds its shape |
| 700 | 91% | 1 | bends but holds |
| 1100 | 90% | 1 | bends but holds |
| 1600 | 82% | 1 | rearranges |
| 2200 | 75% | 1 | rearranges |

# Gate cut from lithium fluoride, Li32F32

Root-mean-square spreads of the atoms along three axes (Å): as cut 6.5 × 2.5 × 1.0, relaxed 7.0 × 1.7 × 1.1

Energy released: 14.1 eV, ±2%

# Table cut from lithium fluoride, Li12F12

Root-mean-square spreads of the atoms along three axes (Å): as cut 2.8 × 2.2 × 1.6, relaxed 2.0 × 1.9 × 1.2

Energy released: 11.8 eV, ±2%